# Isomers (calculated, isolated molecules, 298.15 K, ±0.5 kcal/mol)

## C13H15N

isomer: enthalpy above the lowest of these (kcal/mol)
CC(C)(C)c1ccnc2ccccc12: 0.0
CC(C)(C)c1cccc2cnccc12: 1.7
CCc1c[nH]c(Cc2ccccc2)c1: 6.0
C(=N\c1ccccc1)/[C@@]12CCC[C@@H]1C2: 29.2
C#Cc1cc2c(cc1NC)CCCC2: 36.3
C(#CC1CCCCC1)c1ccncc1: 37.9
C(#CC1CCCCC1)c1ccccn1: 38.8
C(#C[C@@H]1CCCNC1)c1ccccc1: 42.7

## C4H8FNO

CNC(=O)CCF: 0.0
CC(=O)N(C)CF: 1.4
CC(=O)[C@@H](N)CF: 10.8
N[C@@H](O)/C=C/CF: 24.1
C/N=C(\CF)OC: 28.7
FN1CCOCC1: 61.4